Computed enthalpies of isomers (gas phase, 298.15 K, ±1.7 kJ/mol)

C13H24N2S2:

| isomer | ΔH relative to the lowest isomer listed (kJ/mol) |
| --- | --- |
| CN([C@@H]1CCSC1)[C@@H]1C[C@@H]2CCCCN[C@@H]2S1 | 0 |
| CN([C@@H]1CCSC1)[C@@H]1C[C@H]2CCCCN[C@H]2S1 | 10 |
| CN([C@@H]1CCSC1)[C@H]1C[C@@H]2CCCCN[C@@H]2S1 | 10 |
| CN([C@@H]1CCSC1)[C@@H]1C[C@@H]2CCCCN[C@H]2S1 | 14 |

C5H10N4:

| isomer | ΔH relative to the lowest isomer listed (kJ/mol) |
| --- | --- |
| CN(C)c1cc(N)n[nH]1 | 0 |
| CN(C)Cc1nnc[nH]1 | 3 |

C8H15N3O:

| isomer | ΔH relative to the lowest isomer listed (kJ/mol) |
| --- | --- |
| CC(C)CC(C)(C)c1nnno1 | 0 |
| O/N=C/[C@@H]1NC[C@@H]2CNCC[C@@H]21 | 36 |